Computed positions (Å), displacements from the relaxed shape (Å), forces (meV/Å, ±9) and work on the way back, half of force times distance (meV), distorted molecules. Atoms in the order of the SMILES, hydrogens last

# CC(=O)N/C=C/C=C/C(F)(F)F

C1: at (0.627, -3.198, -2.818); moved by (-0.005, -0.012, 0.023); force (2228, 660, -1741); work (30)
C2: at (0.867, -1.789, -2.319); moved by (0.008, 0.000, 0.008); force (577, 1322, -283); work (-1)
O3: at (1.625, -0.970, -2.858); moved by (0.013, 0.034, 0.002); force (-1135, -1524, 760); work (33)
N4: at (0.160, -1.462, -1.176); moved by (-0.004, 0.009, 0.003); force (-52, 141, 50); work (-1)
C5: at (0.251, -0.241, -0.526); moved by (-0.039, 0.000, 0.032); force (2233, 453, -2079); work (77)
C6: at (-0.361, 0.106, 0.589); moved by (0.005, -0.003, 0.029); force (-907, -165, 302); work (-2)
C7: at (-0.180, 1.415, 1.141); moved by (0.015, 0.002, -0.014); force (-343, 789, 841); work (8)
C8: at (-0.872, 1.793, 2.237); moved by (-0.046, -0.020, -0.028); force (2010, 2319, 37); work (70)
C9: at (-0.624, 3.189, 2.876); moved by (0.016, 0.027, 0.019); force (-1149, -1957, -768); work (43)
F10: at (-1.795, 3.855, 2.886); moved by (0.007, 0.021, -0.032); force (213, 185, 365); work (3)
F11: at (0.233, 3.898, 2.179); moved by (0.014, -0.022, 0.007); force (573, 551, -186); work (3)
F12: at (-0.179, 3.110, 4.141); moved by (0.004, 0.024, 0.023); force (-195, 51, -319); work (3)
H13: at (0.580, -3.131, -3.938); moved by (-0.009, 0.023, -0.013); force (182, -159, 1053); work (9)
H14: at (-0.255, -3.656, -2.489); moved by (0.022, -0.016, -0.039); force (-1215, -545, 767); work (24)
H15: at (1.524, -3.811, -2.546); moved by (0.040, -0.008, 0.009); force (-834, 430, -254); work (20)
H16: at (-0.466, -2.131, -0.779); moved by (-0.009, 0.024, 0.006); force (-152, -402, -10); work (4)
H17: at (0.993, 0.437, -1.036); moved by (0.019, 0.011, 0.027); force (-958, -743, 636); work (5)
H18: at (-1.100, -0.561, 1.035); moved by (-0.055, 0.027, -0.003); force (255, 171, 88); work (5)
H19: at (0.515, 2.137, 0.663); moved by (0.029, 0.041, 0.000); force (-541, -728, 342); work (23)
H20: at (-1.521, 1.192, 2.802); moved by (-0.005, 0.017, 0.002); force (-792, -849, 400); work (5)

Sum of the work: 359 meV. Energy above the relaxed shape: 363 meV

# Fc1ccc([C@@H]2C=C[C@@H](S)C=C2)cc1

F1: at (2.396, 0.444, 4.373); moved by (-0.182, 0.114, 0.039); force (2122, -456, 1938); work (181)
C2: at (2.019, 0.118, 3.156); moved by (-0.024, -0.045, 0.044); force (6575, -1898, 267); work (30)
C3: at (2.896, -0.449, 2.180); moved by (0.093, -0.014, 0.053); force (-18623, 9867, -5836); work (1090)
C4: at (2.289, -0.566, 0.807); moved by (0.053, 0.034, -0.058); force (-2829, 1413, 4528); work (182)
C5: at (0.803, -0.088, 0.732); moved by (-0.134, 0.089, 0.133); force (6048, -3164, -5418); work (906)
C6: at (0.260, -0.262, -0.808); moved by (-0.062, 0.095, -0.031); force (4197, -9077, 4065); work (624)
C7: at (0.013, 0.863, -1.377); moved by (0.033, -0.109, 0.011); force (-3078, 12040, -3703); work (727)
C8: at (-1.242, 1.471, -1.559); moved by (-0.012, 0.176, 0.287); force (-60, -3959, -4016); work (924)
C9: at (-2.425, 0.292, -1.934); moved by (-0.038, -0.060, -0.095); force (-1476, 6593, 3742); work (347)
S10: at (-3.012, 0.022, -3.573); moved by (-0.009, -0.048, -0.027); force (-6144, 2382, 2068); work (57)
C11: at (-2.059, -0.839, -1.194); moved by (0.024, 0.107, -0.026); force (-405, -3572, -222); work (193)
C12: at (-0.809, -1.201, -0.906); moved by (0.062, 0.066, -0.194); force (-3187, -427, 2548); work (360)
C13: at (0.200, 0.457, 1.764); moved by (-0.002, 0.034, 0.142); force (-3677, 1072, -2525); work (157)
C14: at (0.839, 0.488, 2.968); moved by (0.091, -0.110, 0.082); force (-10349, 4639, 719); work (697)
H15: at (3.575, -0.917, 2.257); moved by (-0.234, -0.158, -0.089); force (16526, -10110, 2825); work (1261)
H16: at (2.772, -1.091, -0.019); moved by (-0.045, -0.025, -0.099); force (-123, 322, 369); work (20)
H17: at (1.010, -0.930, -1.393); moved by (-0.075, -0.094, 0.007); force (222, 1688, 1036); work (84)
H18: at (0.802, 1.617, -1.456); moved by (0.021, -0.082, -0.021); force (258, -335, 20); work (-16)
H19: at (-1.431, 2.318, -2.263); moved by (-0.025, 0.045, 0.011); force (660, -144, 1286); work (4)
H20: at (-3.304, 0.887, -1.306); moved by (-0.051, 0.064, 0.061); force (1329, -1825, -1872); work (149)
H21: at (-1.968, -0.310, -3.973); moved by (-0.092, 0.181, 0.024); force (6408, -2171, -2705); work (524)
H22: at (-2.799, -1.640, -1.059); moved by (0.099, 0.013, 0.028); force (-2, 445, -84); work (-2)
H23: at (-0.870, -2.041, -0.250); moved by (-0.155, 0.192, -0.004); force (1058, -925, 28); work (171)
H24: at (-0.824, 0.921, 1.388); moved by (-0.016, 0.164, -0.036); force (1779, -840, 1861); work (117)
H25: at (0.081, 1.060, 3.717); moved by (-0.111, -0.003, 0.029); force (2775, -1561, -922); work (165)

Sum of the work: 8954 meV. Energy above the relaxed shape: 8807 meV

# C/C(C=O)=C\N(C)C

C1: at (-0.408, -2.097, -0.231); moved by (0.004, -0.002, -0.020); force (374, 536, 970); work (9)
C2: at (-1.084, -0.752, -0.355); moved by (-0.010, 0.000, -0.019); force (1501, 551, 672); work (14)
C3: at (-2.442, -0.732, -0.805); moved by (0.010, 0.007, -0.001); force (94, 591, 39); work (-3)
O4: at (-3.095, -1.708, -1.083); moved by (0.008, 0.015, 0.020); force (-649, -738, -267); work (11)
C5: at (-0.572, 0.497, -0.060); moved by (0.008, 0.009, 0.010); force (-571, -885, -412); work (8)
N6: at (0.597, 0.920, 0.447); moved by (-0.011, 0.013, 0.012); force (1180, -7, 399); work (4)
C7: at (1.733, 0.025, 0.692); moved by (0.007, 0.009, 0.030); force (-1069, -486, -1798); work (33)
C8: at (0.996, 2.329, 0.278); moved by (0.023, 0.031, 0.016); force (-2318, -1337, -619); work (52)
H9: at (0.577, -2.142, -0.695); moved by (0.000, -0.024, -0.032); force (-81, 77, 53); work (2)
H10: at (-1.046, -2.792, -0.706); moved by (-0.005, 0.030, 0.014); force (-588, -819, -610); work (15)
H11: at (-0.323, -2.447, 0.820); moved by (-0.001, -0.033, -0.007); force (34, 333, -509); work (4)
H12: at (-2.868, 0.281, -0.893); moved by (0.037, 0.013, -0.007); force (-209, 143, -45); work (3)
H13: at (-1.247, 1.309, -0.257); moved by (0.012, -0.004, 0.003); force (-257, 343, -61); work (2)
H14: at (2.380, 0.504, 1.363); moved by (-0.018, 0.020, -0.016); force (922, 508, 965); work (11)
H15: at (1.400, -0.930, 1.072); moved by (0.018, -0.007, -0.004); force (-105, 11, 283); work (2)
H16: at (2.271, -0.195, -0.254); moved by (-0.015, -0.015, 0.003); force (-115, 244, 410); work (0)
H17: at (1.547, 2.441, -0.626); moved by (-0.027, -0.010, 0.014); force (637, 257, -715); work (15)
H18: at (1.533, 2.646, 1.113); moved by (-0.019, 0.011, -0.008); force (953, 508, 1254); work (11)
H19: at (0.065, 2.896, 0.204); moved by (-0.011, -0.012, 0.016); force (266, 168, -5); work (3)

Sum of the work: 197 meV. Energy above the relaxed shape: 193 meV

# N/C=C/OCCN

N1: at (3.223, 0.253, 1.216); moved by (-0.003, -0.023, -0.020); force (641, -624, 1931); work (13)
C2: at (1.920, -0.036, 0.788); moved by (-0.001, -0.028, 0.020); force (-497, 1895, -1121); work (37)
C3: at (1.181, 0.859, 0.092); moved by (0.007, -0.015, -0.006); force (326, 86, 250); work (0)
O4: at (-0.040, 0.674, -0.501); moved by (-0.008, 0.027, -0.002); force (97, -860, 267); work (12)
C5: at (-0.597, -0.651, -0.325); moved by (-0.018, -0.004, -0.009); force (1560, 434, 309); work (16)
C6: at (-1.879, -0.664, -1.013); moved by (0.043, 0.001, -0.014); force (-3264, -1034, 264); work (73)
N7: at (-2.853, 0.257, -0.308); moved by (-0.030, -0.010, 0.022); force (3467, 205, 375); work (49)
H8: at (3.476, 1.225, 1.141); moved by (0.014, -0.027, 0.007); force (-122, 126, -122); work (3)
H9: at (3.334, -0.014, 2.226); moved by (-0.008, -0.032, 0.021); force (-26, 376, -1445); work (21)
H10: at (1.617, -1.027, 0.936); moved by (0.017, -0.002, 0.010); force (-428, -1162, 229); work (1)
H11: at (1.536, 1.884, -0.083); moved by (0.034, -0.008, -0.021); force (-134, -541, 142); work (2)
H12: at (0.081, -1.403, -0.763); moved by (-0.009, -0.006, -0.013); force (-46, 272, 144); work (2)
H13: at (-0.715, -0.852, 0.746); moved by (-0.016, -0.005, -0.007); force (-5, 46, -116); work (0)
H14: at (-1.789, -0.438, -2.078); moved by (-0.017, 0.014, -0.014); force (196, 18, 74); work (2)
H15: at (-2.345, -1.713, -0.922); moved by (-0.012, -0.042, -0.007); force (826, 1392, -208); work (33)
H16: at (-2.408, 1.198, -0.365); moved by (0.029, -0.001, 0.025); force (-871, -906, 50); work (12)
H17: at (-3.690, 0.249, -0.799); moved by (0.029, -0.039, -0.003); force (-1720, 276, -1024); work (29)

Sum of the work: 305 meV. Energy above the relaxed shape: 308 meV